**Geometry, calculated (gas phase, Å, at the energy minimum)**

CCO[C@@H]1CCS[C@H]1S(C)(=O)=O, C7H14O3S2:

Rotational constants (GHz): 0.993, 0.561, 0.448

26
CCO[C@@H]1CCS[C@H]1S(C)(=O)=O C7H14O3S2
C -0.774 0.064 0.289
H -3.767 0.054 0.699
S -1.525 1.648 -0.149
C -0.517 1.861 -1.652
H 3.127 1.333 1.667
H -2.968 -0.551 2.193
H -0.819 -0.110 -2.462
H 4.100 0.661 0.355
H 1.604 -0.638 1.552
H 4.022 -0.172 1.913
H -0.404 0.081 1.313
H 2.568 -1.318 0.242
O 1.560 0.412 -0.236
H -3.976 -1.647 1.210
C 2.259 -0.381 0.714
C 3.451 0.410 1.192
H 0.533 -1.274 -0.832
H 0.836 0.510 -2.681
H 0.306 2.535 -1.426
O -2.351 -1.526 -1.120
H -1.145 2.292 -2.426
C -3.301 -0.795 1.188
C 0.380 -0.197 -0.705
S -1.915 -1.325 0.233
O -1.266 -2.397 0.935
C -0.018 0.470 -2.007

N#CCC(=O)/C=C\[C@@H](O)C(F)(F)F, C7H6F3NO2:

Rotational constants (GHz): 1.684, 0.372, 0.336

19
N#CCC(=O)/C=C\[C@@H](O)C(F)(F)F C7H6F3NO2
N -2.311 3.419 -0.815
C 0.486 -1.555 -0.170
H -1.501 1.042 1.064
F -0.237 -3.624 0.720
H -1.464 -1.332 0.877
F -1.075 -2.985 -1.162
H 0.856 3.389 -0.651
O 1.546 1.056 -0.170
F 0.965 -3.680 -1.066
C -0.645 0.564 0.607
O 1.639 -1.623 0.627
C -1.232 3.221 -0.451
H 0.706 -1.133 -1.155
C 0.123 2.936 0.011
H 2.049 -0.753 0.550
C 0.429 1.444 0.115
C 0.040 -2.984 -0.416
H 0.252 3.371 1.005
C -0.627 -0.771 0.482

O=[N+]([O-])c1ccc(COC(=S)CC2CCC2)cc1, C13H15NO3S:

Rotational constants (GHz): 0.553, 0.219, 0.180

33
O=[N+]([O-])c1ccc(COC(=S)CC2CCC2)cc1 C13H15NO3S
O 1.814 0.790 0.895
C 2.026 -0.528 0.977
O -1.794 0.513 -5.269
N -2.078 0.945 -4.162
C 1.300 0.780 -2.601
H -1.347 -0.431 0.726
H -0.723 -3.032 3.631
O -3.201 1.274 -3.808
H 2.296 0.434 -2.842
H 2.261 2.505 -0.033
C -0.991 1.079 -3.184
H 0.066 -2.378 1.361
C 0.067 -1.567 2.091
H -0.425 -1.379 4.208
C 1.489 -1.055 2.275
C -0.726 -1.981 3.350
C 1.045 1.317 -1.343
C -0.247 1.735 -1.019
H -0.445 2.148 -0.040
C 2.146 1.465 -0.331
H 1.494 -0.252 3.014
H 0.455 0.249 -4.519
H 3.088 1.079 -0.715
H 2.130 -1.865 2.616
H -2.699 -0.867 3.310
C -1.279 1.613 -1.936
C -1.065 -0.565 1.769
S 2.707 -1.458 -0.177
H -2.286 1.923 -1.708
C -1.990 -1.400 2.681
H -0.850 0.410 2.210
H -2.520 -2.161 2.112
C 0.282 0.663 -3.539